Computed conformers (gas phase, atoms numbered as in the SMILES, hydrogens last, from a machine-learned potential, ±0.1 kcal/mol)

**CN(C)C[C@H](S)C(=O)NCc1ccccc1**

conformer: shape | ΔE (kcal/mol)
- 1: C1-N2-C4-C5 73°; N2-C4-C5-S6 50°; C4-C5-S6-H26 -31°; C4-C5-C7-O8 -49°; C5-C7-N9-C10 -177° | 0.00
- 2: C1-N2-C4-C5 171°; N2-C4-C5-S6 -51°; C4-C5-S6-H26 22°; C4-C5-C7-O8 -77°; C5-C7-N9-C10 -171° | 1.27
- 3: C1-N2-C4-C5 -67°; N2-C4-C5-S6 -52°; C4-C5-S6-H26 24°; C4-C5-C7-O8 -76°; C5-C7-N9-C10 -174° | 1.28
- 4: C1-N2-C4-C5 169°; N2-C4-C5-S6 -52°; C4-C5-S6-H26 24°; C4-C5-C7-O8 -78°; C5-C7-N9-C10 -169° | 1.29
- 5: C1-N2-C4-C5 161°; N2-C4-C5-S6 -60°; C4-C5-S6-H26 48°; C4-C5-C7-O8 -15°; C5-C7-N9-C10 175° | 3.22

**COC([SiH3])(Cc1ccc([N+](=O)[O-])cc1)OC**

- 1: C1-O2-C3-Si4 175°; O2-C3-C5-C6 165°; C3-C5-C6-C7 72°; C8-C9-N10-O11 178°; O2-C3-O15-C16 -64° | 0.00
- 2: C1-O2-C3-Si4 176°; O2-C3-C5-C6 -68°; C3-C5-C6-C7 -110°; C8-C9-N10-O11 1°; O2-C3-O15-C16 60° | 1.48
- 3: C1-O2-C3-Si4 -176°; O2-C3-C5-C6 -69°; C3-C5-C6-C7 -67°; C8-C9-N10-O11 2°; O2-C3-O15-C16 -60° | 2.73
- 4: C1-O2-C3-Si4 -81°; O2-C3-C5-C6 172°; C3-C5-C6-C7 73°; C8-C9-N10-O11 178°; O2-C3-O15-C16 -103° | 3.30

**NS(=O)(=O)c1ccc2nnccc2c1C(=O)[C@H]1CCCCN1**

- 1: H23-N1-S2-O3 -42°; N1-S2-C5-C6 -108°; C13-C14-C15-O16 104°; C14-C15-C17-C18 -154°; C15 on C17 equatorial; hydrogen bond N1-H···O16 2.13 Å; hydrogen bond N22-H···O4 2.29 Å | 0.00
- 2: H23-N1-S2-O3 141°; N1-S2-C5-C6 -33°; C13-C14-C15-O16 62°; C14-C15-C17-C18 38°; C15 on C17 axial | 6.33
- 3: H23-N1-S2-O3 0°; N1-S2-C5-C6 -94°; C13-C14-C15-O16 -60°; C14-C15-C17-C18 -153°; C15 on C17 axial | 6.70
- 4: H23-N1-S2-O3 6°; N1-S2-C5-C6 -33°; C13-C14-C15-O16 -111°; C14-C15-C17-C18 111°; C15 on C17 equatorial | 6.84
- 5: H23-N1-S2-O3 -130°; N1-S2-C5-C6 -5°; C13-C14-C15-O16 -80°; C14-C15-C17-C18 -129°; C15 on C17 equatorial | 7.31

**C[C@](O)(C#N)c1cccs1**

- 1: C1-C2-O3-H14 174°; C1-C2-C6-C7 113° | 0.00
- 2: C1-C2-O3-H14 175°; C1-C2-C6-C7 -84° | 1.19
- 3: C1-C2-O3-H14 169°; C1-C2-C6-C7 -28° | 1.77
- 4: C1-C2-O3-H14 -60°; C1-C2-C6-C7 -122° | 2.45

17
C[C@](O)(C#N)c1cccs1 conformer 1, 0.00 kcal/mol
C 2.044 0.508 0.671
C 0.851 -0.434 0.769
O 0.573 -0.566 2.153
C 1.230 -1.754 0.206
N 1.520 -2.784 -0.232
C -0.347 0.078 0.009
C -0.935 -0.436 -1.113
C -2.034 0.348 -1.560
C -2.254 1.434 -0.764
S -1.137 1.516 0.530
H 1.762 1.470 1.094
H 2.879 0.098 1.234
H 2.332 0.642 -0.368
H -0.236 -1.077 2.251
H -0.592 -1.339 -1.595
H -2.633 0.111 -2.425
H -3.020 2.185 -0.859

17
C[C@](O)(C#N)c1cccs1 conformer 2, 1.19 kcal/mol
C 0.692 -0.678 1.917
C 0.196 0.506 1.096
O 1.270 1.424 1.047
C -0.962 1.125 1.792
N -1.861 1.608 2.336
C -0.212 0.086 -0.298
C 0.630 -0.054 -1.368
C -0.039 -0.536 -2.525
C -1.368 -0.756 -2.302
S -1.819 -0.368 -0.699
H 1.547 -1.112 1.405
H 0.990 -0.337 2.905
H -0.092 -1.427 2.010
H 1.017 2.155 0.475
H 1.682 0.179 -1.319
H 0.441 -0.706 -3.475
H -2.111 -1.108 -2.997

17
C[C@](O)(C#N)c1cccs1 conformer 3, 1.77 kcal/mol
C 1.284 -0.855 -1.484
C 1.155 -0.413 -0.034
O 2.130 0.603 0.151
C 1.483 -1.564 0.848
N 1.749 -2.455 1.536
C -0.230 0.089 0.293
C -1.133 0.673 -0.553
C -2.287 1.150 0.121
C -2.233 0.925 1.467
S -0.796 0.121 1.919
H 1.082 -0.007 -2.132
H 2.303 -1.193 -1.658
H 0.591 -1.663 -1.702
H 1.971 1.024 1.001
H -0.980 0.764 -1.617
H -3.118 1.632 -0.369
H -2.971 1.168 2.213

17
C[C@](O)(C#N)c1cccs1 conformer 4, 2.45 kcal/mol
C 0.816 -0.758 1.816
C 0.065 -1.018 0.512
O -1.258 -1.450 0.766
C 0.786 -2.070 -0.252
N 1.358 -2.915 -0.796
C -0.052 0.231 -0.324
C -1.202 0.818 -0.766
C -0.951 2.001 -1.517
C 0.380 2.276 -1.628
S 1.340 1.108 -0.823
H 0.274 0.000 2.376
H 0.877 -1.676 2.400
H 1.826 -0.407 1.617
H -1.213 -2.266 1.271
H -2.179 0.414 -0.558
H -1.723 2.615 -1.953
H 0.854 3.097 -2.138

**C=C(C)[C@H]1C(=O)N[C@@H]1c1ccc(F)cc1**

- 1: C1-C2-C4-C5 140°; N7-C8-C9-C10 156° | 0.00
- 2: C1-C2-C4-C5 10°; N7-C8-C9-C10 -34° | 0.07